Computed electron affinities of radicals (gas phase, 298.15 K, ±2 kJ/mol)

radical                            anion                               electron affinity (kJ/mol)
CC(C)(C)C1C=C[N]C=C1               CC(C)(C)C1C=C[N-]C=C1               146.0
CC(C)(C)COC(=O)N[CH]C=O            CC(C)(C)COC(=O)N[CH-]C=O            174.4
OCCC1CCSC[N]1                      OCCC1CCSC[N-]1                      186.8
C=CC(OC(=O)[CH]C(=C)C)c1ccc(F)cc1  C=CC(OC(=O)[CH-]C(=C)C)c1ccc(F)cc1  191.7
C#C[CH]C(=O)N(C)CSC                C#C[CH-]C(=O)N(C)CSC                201.8
C=CCOC(=O)[C](O)C(F)(F)F           C=CCOC(=O)[C-](O)C(F)(F)F           201.9
C[N]C1C(Cl)SSC1C=O                 C[N-]C1C(Cl)SSC1C=O                 205.8
CNC1[C](C=O)SSC1Cl                 CNC1[C-](C=O)SSC1Cl                 243.8
C=CC[N]C=C[N+](=O)[O-]             C=CC[N-]C=C[N+](=O)[O-]             282.7
CC(C)(C)COC(=O)[N]CC=O             CC(C)(C)COC(=O)[N-]CC=O             306.9
C=CCOC(=O)C([O])C(F)(F)F           C=CCOC(=O)C([O-])C(F)(F)F           313.4
[C]#CCC(=O)N(C)CSC                 [C-]#CCC(=O)N(C)CSC                 331.3
[O]C(=O)c1ccco1                    O=C([O-])c1ccco1                    355.6
[O]C(=O)c1cccs1                    O=C([O-])c1cccs1                    362.7